Computed geometry (gas phase, Å, at the energy minimum)

COCC/C(O)=C\C=O, C6H10O3

19
COCC/C(O)=C\C=O
C 1.091 0.628 -0.296
H -1.352 -1.775 0.117
C -0.926 -0.775 0.237
O 1.605 -0.462 -3.045
H -2.697 -1.319 2.098
C -2.185 -0.358 2.180
H 0.397 0.821 1.449
C 0.488 -0.744 -0.309
H 2.128 2.210 -1.168
H 2.466 1.320 -3.345
H -1.564 -0.063 -0.298
H 0.506 -1.125 -1.327
O 0.990 1.312 0.857
O -0.889 -0.438 1.619
H -2.069 -0.098 3.228
H 1.111 -1.400 0.305
C 1.736 1.215 -1.329
C 1.942 0.642 -2.650
H -2.780 0.408 1.678

Rotational constants (GHz): 3.675, 0.818, 0.701

COCC/C(O)=C/CCl, C6H11ClO2

20
COCC/C(O)=C/CCl
C 0.893 0.559 -0.172
C 1.582 1.534 0.431
H 0.594 -1.299 -0.401
H -2.444 0.253 -1.007
H 3.631 1.930 0.932
H 3.116 0.244 1.155
H -0.619 1.853 -0.904
H 1.222 2.549 0.347
C -0.353 0.799 -0.969
H -2.303 -2.205 0.799
H -3.202 -2.032 -0.726
Cl 2.535 1.623 2.974
H -1.949 -3.282 -0.572
O -1.234 -1.401 -0.785
H -1.675 0.081 0.585
C 2.809 1.281 1.220
C -2.230 -2.273 -0.289
O 1.320 -0.732 -0.105
C -1.524 -0.042 -0.493
H -0.170 0.561 -2.019

Rotational constants (GHz): 2.856, 0.520, 0.499

COCC/C(O)=C\F, C5H9FO2

17
COCC/C(O)=C\F
C 0.784 0.517 -0.349
H -2.722 -2.200 -0.976
F -1.284 -2.173 -2.429
H 0.103 1.124 -0.956
H 1.714 2.519 1.046
H 0.760 -1.203 -1.617
C 0.714 2.170 1.318
H -0.811 -0.457 1.374
O 0.572 0.795 1.028
C -0.880 -1.355 -0.284
O -1.334 -1.174 0.993
C -1.705 -1.905 -1.172
C 0.531 -0.960 -0.581
H 1.205 -1.534 0.059
H -0.028 2.763 0.778
H 0.569 2.294 2.386
H 1.812 0.778 -0.619

Rotational constants (GHz): 4.405, 1.028, 0.902

COCC/C(O)=C/O, C5H10O3

18
COCC/C(O)=C/O
C -0.925 -1.664 2.022
H -1.063 -2.717 1.765
O 1.064 1.405 0.543
H 1.545 -0.857 -0.943
C 0.659 1.067 -0.731
C -0.438 -1.127 -0.211
H -0.505 -2.178 -0.513
O 0.517 3.380 -1.228
H 0.143 1.906 -2.610
C 0.568 -0.383 -1.070
H -1.895 -1.161 1.988
H -0.514 -1.590 3.024
H -1.431 -0.674 -0.306
C 0.416 2.067 -1.580
H 0.281 -0.486 -2.116
H 0.822 0.670 1.122
H 0.764 3.396 -0.296
O -0.007 -1.052 1.140

Rotational constants (GHz): 4.710, 1.004, 0.905

COCC/C(O)=C\O, C5H10O3

18
COCC/C(O)=C\O
H -2.355 2.029 0.239
C 0.892 -0.629 -0.487
C 1.770 -0.778 1.688
H -0.248 -0.576 -2.295
O 0.604 -0.781 0.894
H 2.301 0.173 1.597
H -1.071 -1.322 -0.924
C -0.426 -0.494 -1.224
H -1.328 2.546 -1.750
O -0.925 1.710 -1.995
H -1.155 -0.259 1.278
C -1.828 1.091 0.126
H 2.442 -1.589 1.393
O -1.980 0.240 1.188
H 1.462 -0.923 2.719
H 1.512 0.261 -0.640
H 1.449 -1.505 -0.838
C -1.117 0.807 -0.969

Rotational constants (GHz): 2.930, 1.405, 1.086

COCC/C(O)=C/[S@@](C)=O, C6H12O3S

22
COCC/C(O)=C/[S@@](C)=O
C 2.241 1.170 1.807
C -1.146 -0.053 -1.475
O -1.380 -1.154 0.618
H -1.065 0.868 -2.031
C -1.249 -0.053 -0.132
H -0.150 2.089 2.317
C -1.230 1.201 0.681
S -1.205 -1.532 -2.418
C 0.561 -1.846 -2.514
C -0.082 1.206 1.671
H 0.696 -2.777 -3.059
O 1.128 1.228 0.947
H -2.167 1.265 1.237
H -1.154 2.067 0.026
H -1.526 -1.916 0.006
H 1.031 -1.021 -3.046
H 3.133 1.199 1.188
H -0.129 0.314 2.304
H 2.238 0.246 2.393
H 0.949 -1.923 -1.501
H 2.254 2.021 2.495
O -1.748 -2.602 -1.512

Rotational constants (GHz): 2.037, 0.592, 0.530